**Geometry, computed (gas phase, Å, at the energy minimum)**

C=CO[C@@H](/C=C\c1ccc([N+](=O)[O-])cc1)C(=O)O, C12H11NO5

Rotational constants (GHz): 0.781, 0.210, 0.194

29
C=CO[C@@H](/C=C\c1ccc([N+](=O)[O-])cc1)C(=O)O C12H11NO5
C -1.43 1.67 -1.84
C -2.56 1.86 -1.16
O -2.87 1.42 0.09
C -1.89 0.62 0.76
C -0.82 1.50 1.35
C 0.50 1.31 1.25
C 1.18 0.20 0.58
C 2.28 0.48 -0.25
C 2.94 -0.54 -0.93
C 2.49 -1.84 -0.76
N 3.18 -2.92 -1.47
O 4.11 -2.61 -2.20
O 2.79 -4.06 -1.29
C 1.43 -2.16 0.07
C 0.77 -1.13 0.74
C -2.61 -0.17 1.85
O -2.03 -0.95 2.54
O -3.92 0.05 1.96
H -1.36 2.08 -2.83
H -0.57 1.14 -1.45
H -3.39 2.42 -1.57
H -1.47 -0.11 0.06
H -1.20 2.37 1.86
H 1.14 2.08 1.66
H 2.61 1.50 -0.36
H 3.78 -0.34 -1.57
H 1.13 -3.19 0.19
H -0.03 -1.36 1.43
H -4.17 0.70 1.27

c1ccc(O[C@@H]2O[C@H]2c2cccs2)cc1, C12H10O2S

Rotational constants (GHz): 1.951, 0.222, 0.208

25
c1ccc(O[C@@H]2O[C@H]2c2cccs2)cc1 C12H10O2S
C 1.94 -2.91 3.04
C 2.27 -3.38 1.77
C 1.72 -2.79 0.64
C 0.83 -1.74 0.78
O 0.32 -1.21 -0.38
C -0.21 0.06 -0.28
O -1.57 0.15 0.10
C -1.21 0.45 -1.26
C -1.39 1.85 -1.69
C -1.49 2.32 -2.97
C -1.61 3.74 -3.02
C -1.59 4.30 -1.78
S -1.44 3.13 -0.55
C 0.48 -1.27 2.04
C 1.05 -1.86 3.17
H 2.38 -3.36 3.91
H 2.97 -4.20 1.65
H 1.97 -3.13 -0.36
H 0.44 0.78 0.19
H -1.50 -0.30 -1.98
H -1.49 1.68 -3.84
H -1.71 4.31 -3.94
H -1.68 5.35 -1.53
H -0.25 -0.47 2.15
H 0.78 -1.50 4.15

C=C(C)CSCc1ccc(C)cc1, C12H16S

Rotational constants (GHz): 1.406, 0.378, 0.330

29
C=C(C)CSCc1ccc(C)cc1 C12H16S
C -1.46 -1.76 -1.75
C -2.30 -0.72 -1.65
C -3.27 -0.36 -2.73
C -2.30 0.15 -0.43
S -1.76 1.85 -0.75
C -0.02 1.55 -1.15
C 0.78 0.97 -0.01
C 1.47 -0.23 -0.17
C 2.22 -0.77 0.87
C 2.30 -0.12 2.10
C 3.13 -0.68 3.22
C 1.61 1.08 2.26
C 0.86 1.62 1.22
H -1.46 -2.39 -2.62
H -0.78 -2.00 -0.95
H -3.13 0.67 -3.05
H -3.17 -1.02 -3.59
H -4.30 -0.45 -2.36
H -1.67 -0.28 0.36
H -3.31 0.26 -0.03
H 0.04 0.90 -2.02
H 0.36 2.53 -1.43
H 1.42 -0.75 -1.12
H 2.74 -1.70 0.73
H 2.71 -0.42 4.19
H 3.19 -1.77 3.16
H 4.15 -0.30 3.18
H 1.65 1.60 3.20
H 0.31 2.54 1.37

C(=N/c1ncncn1)/C1CCCC1, C9H12N4

Rotational constants (GHz): 1.698, 0.441, 0.431

25
C(=N/c1ncncn1)/C1CCCC1 C9H12N4
C 1.03 1.15 -0.69
N 0.56 1.22 -1.87
C -0.50 0.42 -2.26
N -0.21 -0.68 -2.96
C -1.28 -1.35 -3.39
N -2.55 -1.02 -3.19
C -2.71 0.09 -2.47
N -1.74 0.85 -1.97
C 0.59 0.26 0.42
C 0.01 1.06 1.60
C 0.29 0.21 2.86
C 1.14 -0.98 2.39
C 1.75 -0.51 1.07
H 1.84 1.84 -0.45
H -1.09 -2.25 -3.96
H -3.72 0.40 -2.26
H -0.15 -0.45 0.06
H -1.05 1.28 1.45
H 0.52 2.02 1.67
H -0.64 -0.12 3.33
H 0.83 0.80 3.60
H 1.89 -1.28 3.11
H 0.50 -1.85 2.19
H 2.12 -1.32 0.44
H 2.57 0.18 1.26

C(=N\c1ncncn1)/C1CCCC1, C9H12N4

Rotational constants (GHz): 2.253, 0.397, 0.374

25
C(=N\c1ncncn1)/C1CCCC1 C9H12N4
C 0.42 0.46 -0.66
N -0.26 0.79 0.37
C -1.40 1.56 0.17
N -2.50 1.17 0.83
C -3.55 1.95 0.64
N -3.59 3.06 -0.10
C -2.44 3.34 -0.71
N -1.32 2.63 -0.62
C 1.67 -0.34 -0.58
C 2.13 -0.62 0.86
C 1.44 -1.94 1.28
C 0.72 -2.46 0.02
C 1.41 -1.75 -1.14
H 0.07 0.73 -1.66
H -4.47 1.67 1.14
H -2.41 4.23 -1.33
H 2.43 0.18 -1.17
H 3.22 -0.74 0.86
H 1.89 0.20 1.52
H 2.18 -2.66 1.63
H 0.74 -1.77 2.09
H -0.33 -2.18 0.05
H 0.76 -3.55 -0.07
H 0.82 -1.74 -2.06
H 2.36 -2.22 -1.37

O[C@@H](c1cnncn1)[C@@H]1NCC[C@@H]1/C(Cl)=N/c1cnccn1, C13H14ClN7O

Rotational constants (GHz): 0.459, 0.167, 0.144

36
O[C@@H](c1cnncn1)[C@@H]1NCC[C@@H]1/C(Cl)=N/c1cnccn1 C13H14ClN7O
O 0.79 -1.08 0.90
C -0.24 -0.13 1.03
C -1.07 -0.43 2.24
C -0.50 -0.95 3.41
N -1.21 -1.19 4.50
N -2.53 -0.93 4.46
C -3.03 -0.45 3.33
N -2.37 -0.19 2.20
C 0.43 1.25 1.16
N -0.48 2.24 1.72
C -1.31 2.70 0.59
C -0.46 2.57 -0.69
C 0.82 1.84 -0.24
C 1.31 0.79 -1.18
Cl 3.02 0.43 -1.05
N 0.54 0.15 -1.95
C 0.95 -1.02 -2.59
C 1.26 -1.05 -3.96
N 1.59 -2.18 -4.57
C 1.61 -3.28 -3.82
C 1.29 -3.26 -2.47
N 0.96 -2.13 -1.85
H 0.70 -1.57 0.06
H -0.91 -0.15 0.17
H 0.55 -1.19 3.46
H -4.10 -0.27 3.34
H 1.30 1.12 1.80
H 0.07 3.02 2.07
H -2.18 2.05 0.54
H -1.66 3.71 0.78
H -0.98 1.99 -1.46
H -0.21 3.54 -1.11
H 1.63 2.55 -0.08
H 1.23 -0.14 -4.54
H 1.88 -4.21 -4.31
H 1.30 -4.16 -1.88